Calculated reaction thermochemistry (gas phase, 298.15 K, from a machine-learned potential, ±4 kJ/mol)

reaction: heat of reaction (kJ/mol)
COC(=O)c1cc(C2CC2)ccc1C#N + O[N+](=O)[O-] (nitric acid) → COC(=O)c1cc(C2CC2)c([N+](=O)[O-])cc1C#N + O (water): -100
COC(=O)c1cc(C=O)ccc1-c1ccccc1 + CN (methylamine) → CN=Cc1ccc(-c2ccccc2)c(C(=O)OC)c1 + O (water): -21
COC(=O)c1cc(S(C)(=O)=O)ccc1Cl + ClCl (chlorine) → CS(=O)(=O)c1ccc(Cl)c(C(=O)OCCl)c1 + Cl (hydrogen chloride): -117
COC(=O)c1ccc(Br)cc1C(F)(F)F + ClCl (chlorine) → COC(=O)c1c(Cl)cc(Br)cc1C(F)(F)F + Cl (hydrogen chloride): -106
COC(=O)c1ccc(C#N)c(NC(C)=O)c1 + O (water) → COC(=O)c1ccc(C(N)=O)c(NC(C)=O)c1: -83
COC(=O)c1ccc(C(C)C)cc1C(N)=O + ClCl (chlorine) → CC(C)c1ccc(C(=O)OCCl)c(C(N)=O)c1 + Cl (hydrogen chloride): -117